# Calculated proton affinities (isolated molecules, 298.15 K, ±0.03 eV)

## COC(=O)COc1cccc(S)c1

ion formed: atom; proton affinity (eV)
- COC(=[OH+])COc1cccc(S)c1: O; 8.732
- COC(=O)C[OH+]c1cccc(S)c1: O; 8.499
- COC(=O)COc1cccc([SH2+])c1: S; 8.360
- C[OH+]C(=O)COc1cccc(S)c1: O; 7.904

## COC(=O)COc1cccc(SC)c1

- COC(=O)COc1cccc([SH+]C)c1: S; 8.853
- COC(=[OH+])COc1cccc(SC)c1: O; 8.785
- COC(=O)C[OH+]c1cccc(SC)c1: O; 8.576
- C[OH+]C(=O)COc1cccc(SC)c1: O; 7.965

## COC(=O)COc1cccc([N+](=O)[O-])c1

- COC(=[OH+])COc1cccc([N+](=O)[O-])c1: O; 8.494
- COC(=O)C[OH+]c1cccc([N+](=O)[O-])c1: O; 8.143
- C[OH+]C(=O)COc1cccc([N+](=O)[O-])c1: O; 7.630